**Bond lengths and angles (computed, isolated molecules, atoms numbered as in the SMILES, hydrogens last)**

C#C[C@H]1OC[C@](F)([C@@H](O)OC(=O)c2cnoc2)[C@H]1F:

bond: length (Å)
C1#C2: 1.204
C2-C3: 1.466
C3-O4: 1.418
O4-C5: 1.428
C5-C6: 1.531
C6-F7: 1.379
C6-C8: 1.515
C8-O9: 1.379
C8-O10: 1.440
O10-C11: 1.343
C11=O12: 1.210
C11-C13: 1.460
C13:C14: 1.423
C14:N15: 1.303
N15:O16: 1.403
O16:C17: 1.328
C6-C18: 1.534
C18-F19: 1.365
C18-C3: 1.532
C17:C13: 1.359

angle: value (degrees)
C1-C2-C3: 179.4
C2-C3-O4: 113.2
C2-C3-C18: 113.1
O4-C3-C18: 101.2
C3-O4-C5: 107.7
O4-C5-C6: 106.6
C5-C6-F7: 110.3
C5-C6-C8: 114.9
C5-C6-C18: 102.7
F7-C6-C8: 106.4
F7-C6-C18: 109.2
C8-C6-C18: 113.2
C6-C8-O9: 108.8
C6-C8-O10: 105.8

C#C[C@H]1OC[C@](F)([C@@H](O)OC(=O)c2cnoc2)[C@@H]1F:

bond: length (Å)
C1#C2: 1.204
C2-C3: 1.454
C3-O4: 1.422
O4-C5: 1.426
C5-C6: 1.531
C6-F7: 1.385
C6-C8: 1.517
C8-O9: 1.379
C8-O10: 1.440
O10-C11: 1.344
C11=O12: 1.209
C11-C13: 1.459
C13:C14: 1.422
C14:N15: 1.303
N15:O16: 1.403
O16:C17: 1.329
C6-C18: 1.531
C18-F19: 1.372
C18-C3: 1.527
C17:C13: 1.359

angle: value (degrees)
C1-C2-C3: 178.2
C2-C3-O4: 110.4
C2-C3-C18: 114.1
O4-C3-C18: 102.0
C3-O4-C5: 105.8
O4-C5-C6: 106.4
C5-C6-F7: 111.1
C5-C6-C8: 113.6
C5-C6-C18: 103.1
F7-C6-C8: 106.9
F7-C6-C18: 109.3
C8-C6-C18: 112.9
C6-C8-O9: 108.3
C6-C8-O10: 105.5

O=C(/C=C/[C@H](O)[C@H]1CO1)c1ccc(F)cc1:

bond: length (Å)
O1=C2: 1.219
C2-C3: 1.486
C3=C4: 1.334
C4-C5: 1.491
C5-O6: 1.406
C5-C7: 1.517
C7-C8: 1.456
C8-O9: 1.442
C2-C10: 1.492
C10:C11: 1.398
C11:C12: 1.385
C12:C13: 1.386
C13-F14: 1.340
C13:C15: 1.382
C15:C16: 1.390
O9-C7: 1.428
C16:C10: 1.396

angle: value (degrees)
O1-C2-C3: 121.1
O1-C2-C10: 120.2
C3-C2-C10: 118.8
C2-C3-C4: 119.7
C3-C4-C5: 124.2
C4-C5-O6: 110.5
C4-C5-C7: 109.9
O6-C5-C7: 110.7
C5-C7-C8: 120.9
C5-C7-O9: 114.0
C8-C7-O9: 60.0
C7-C8-O9: 59.0
C8-O9-C7: 61.0
C2-C10-C11: 117.8

O=C(/C=C/[C@H](O)[C@@H]1CO1)c1ccc(F)cc1:

bond: length (Å)
O1=C2: 1.219
C2-C3: 1.487
C3=C4: 1.333
C4-C5: 1.501
C5-O6: 1.406
C5-C7: 1.517
C7-C8: 1.457
C8-O9: 1.441
C2-C10: 1.492
C10:C11: 1.395
C11:C12: 1.390
C12:C13: 1.382
C13-F14: 1.340
C13:C15: 1.386
C15:C16: 1.385
O9-C7: 1.429
C16:C10: 1.398

angle: value (degrees)
O1-C2-C3: 121.2
O1-C2-C10: 120.2
C3-C2-C10: 118.6
C2-C3-C4: 120.1
C3-C4-C5: 124.3
C4-C5-O6: 113.2
C4-C5-C7: 109.7
O6-C5-C7: 110.5
C5-C7-C8: 121.1
C5-C7-O9: 113.7
C8-C7-O9: 59.9
C7-C8-O9: 59.1
C8-O9-C7: 61.0
C2-C10-C11: 122.7

O=C(/C=C\[C@H](O)[C@H]1CO1)c1ccc(F)cc1:

bond: length (Å)
O1=C2: 1.222
C2-C3: 1.481
C3=C4: 1.340
C4-C5: 1.496
C5-O6: 1.414
C5-C7: 1.517
C7-C8: 1.459
C8-O9: 1.439
C2-C10: 1.490
C10:C11: 1.398
C11:C12: 1.385
C12:C13: 1.386
C13-F14: 1.339
C13:C15: 1.383
C15:C16: 1.390
O9-C7: 1.431
C16:C10: 1.395

angle: value (degrees)
O1-C2-C3: 121.1
O1-C2-C10: 120.3
C3-C2-C10: 118.5
C2-C3-C4: 123.3
C3-C4-C5: 127.4
C4-C5-O6: 106.9
C4-C5-C7: 110.6
O6-C5-C7: 110.4
C5-C7-C8: 120.8
C5-C7-O9: 113.7
C8-C7-O9: 59.7
C7-C8-O9: 59.2
C8-O9-C7: 61.1
C2-C10-C11: 118.1

O=C(/C=C\[C@H](O)[C@@H]1CO1)c1ccc(F)cc1:

bond: length (Å)
O1=C2: 1.222
C2-C3: 1.480
C3=C4: 1.340
C4-C5: 1.505
C5-O6: 1.413
C5-C7: 1.516
C7-C8: 1.457
C8-O9: 1.441
C2-C10: 1.490
C10:C11: 1.395
C11:C12: 1.389
C12:C13: 1.383
C13-F14: 1.339
C13:C15: 1.386
C15:C16: 1.385
O9-C7: 1.434
C16:C10: 1.397

angle: value (degrees)
O1-C2-C3: 121.2
O1-C2-C10: 120.4
C3-C2-C10: 118.4
C2-C3-C4: 123.3
C3-C4-C5: 127.3
C4-C5-O6: 109.9
C4-C5-C7: 110.0
O6-C5-C7: 110.5
C5-C7-C8: 120.7
C5-C7-O9: 113.5
C8-C7-O9: 59.8
C7-C8-O9: 59.3
C8-O9-C7: 60.9
C2-C10-C11: 122.3